Computed enthalpies of homolysis (gas phase, 298.15 K, some bonds left out, ±1.9 kJ/mol)

C=CCBC(=C)C

{"bond": "C-H", "radicals_formed": "C=C[CH]BC(=C)C + hydrogen atom ([H])", "enthalpy_of_homolysis_kj_per_mol": 328}
{"bond": "C-C", "radicals_formed": "C=[C]BCC=C + methyl radical ([CH3])", "enthalpy_of_homolysis_kj_per_mol": 365}
{"bond": "C-B", "radicals_formed": "allyl radical ([CH2]C=C) + [BH]C(=C)C", "enthalpy_of_homolysis_kj_per_mol": 371}
{"bond": "C-H", "radicals_formed": "[CH2]C(=C)BCC=C + hydrogen atom ([H])", "enthalpy_of_homolysis_kj_per_mol": 373}
{"bond": "C-C", "radicals_formed": "vinyl radical ([CH]=C) + [CH2]BC(=C)C", "enthalpy_of_homolysis_kj_per_mol": 387}
{"bond": "B-H", "radicals_formed": "C=CC[B]C(=C)C + hydrogen atom ([H])", "enthalpy_of_homolysis_kj_per_mol": 441}
{"bond": "C-H", "radicals_formed": "C=[C]CBC(=C)C + hydrogen atom ([H])", "enthalpy_of_homolysis_kj_per_mol": 445}
{"bond": "C-H", "radicals_formed": "[CH]=C(C)BCC=C + hydrogen atom ([H])", "enthalpy_of_homolysis_kj_per_mol": 456}
{"bond": "C-H", "radicals_formed": "[CH]=CCBC(=C)C + hydrogen atom ([H])", "enthalpy_of_homolysis_kj_per_mol": 468}

NC(=O)c1ccon1

{"bond": "C-N", "radicals_formed": "amino radical ([NH2]) + O=[C]c1ccon1", "enthalpy_of_homolysis_kj_per_mol": 435}
{"bond": "C-C", "radicals_formed": "N[C]=O + [c]1ccon1", "enthalpy_of_homolysis_kj_per_mol": 445}
{"bond": "N-H", "radicals_formed": "[NH]C(=O)c1ccon1 + hydrogen atom ([H])", "enthalpy_of_homolysis_kj_per_mol": 487}
{"bond": "C-H", "radicals_formed": "NC(=O)c1c[c]on1 + hydrogen atom ([H])", "enthalpy_of_homolysis_kj_per_mol": 500}
{"bond": "C-H", "radicals_formed": "NC(=O)c1[c]con1 + hydrogen atom ([H])", "enthalpy_of_homolysis_kj_per_mol": 516}